Calculated positions (Å), relaxed positions (Å), forces (eV/Å, ±0.009) and work on the way back, half of force times distance (eV), distorted molecules. Atoms in the order of the SMILES, hydrogens last

OCC(O)(O)C(F)(F)F:

14
positions, relaxed positions, forces, work
O -0.592 2.018 -0.677 -0.592 2.018 -0.677 -0.020 0.135 0.057 0.000
C -0.486 0.634 -0.943 -0.486 0.634 -0.943 -3.445 1.000 4.909 0.000
C 0.119 -0.041 0.282 0.119 -0.041 0.282 -0.113 -0.002 0.100 0.000
O -0.567 0.301 1.437 -0.567 0.301 1.437 0.029 -0.051 0.022 0.000
O 1.459 0.364 0.328 1.459 0.364 0.328 0.014 0.004 -0.001 0.000
C 0.054 -1.569 0.182 0.054 -1.569 0.182 -0.024 0.026 0.041 0.000
F 0.665 -2.136 1.223 0.665 -2.136 1.223 0.001 -0.005 -0.004 0.000
F 0.662 -1.990 -0.928 0.662 -1.990 -0.928 0.011 0.003 -0.028 0.000
F -1.202 -2.006 0.147 -1.202 -2.006 0.147 0.006 -0.005 0.003 0.000
H 0.301 2.373 -0.649 0.301 2.373 -0.649 -0.009 -0.007 -0.008 0.000
H -1.494 0.264 -1.106 -1.494 0.264 -1.106 -0.047 -0.003 0.079 0.000
H 0.056 0.453 -1.713 0.130 0.428 -1.817 3.614 -1.132 -5.128 0.415
H -0.843 1.218 1.319 -0.843 1.218 1.319 -0.009 0.034 -0.014 0.000
H 1.796 0.142 1.202 1.796 0.142 1.202 -0.005 0.000 -0.027 0.000

Sum of the work: 0.415 eV. Energy above the relaxed shape: 0.365 eV

C=C[C@H](C=O)/C=C/OC(F)(F)F:

19
positions, relaxed positions, forces, work
C -1.245 1.295 2.113 -1.245 1.295 2.113 -0.017 0.022 -0.025 0.000
C -1.552 1.613 0.856 -1.552 1.613 0.856 0.007 -0.012 0.032 0.000
C -0.962 0.948 -0.355 -0.962 0.948 -0.355 0.014 -0.030 -0.015 0.000
C -1.991 0.774 -1.464 -1.991 0.774 -1.464 0.027 0.016 0.048 0.000
O -3.145 1.108 -1.387 -3.145 1.108 -1.387 -0.033 0.006 -0.012 0.000
C -0.331 -0.382 -0.076 -0.331 -0.382 -0.076 -0.028 0.053 -0.012 0.000
C 0.930 -0.650 -0.383 0.930 -0.650 -0.383 -0.041 -0.151 0.039 0.000
O 1.443 -1.913 -0.143 1.443 -1.913 -0.143 -0.861 0.914 -0.094 0.000
C 2.772 -2.044 -0.324 2.772 -2.044 -0.324 -2.327 8.427 -1.957 0.000
F 3.135 -1.781 -1.582 3.135 -1.781 -1.582 0.038 0.765 -0.857 0.000
F 3.062 -3.136 -0.074 3.102 -3.285 -0.039 2.976 -11.107 2.544 0.932
F 3.468 -1.221 0.460 3.468 -1.221 0.460 0.249 1.098 0.333 0.000
H -0.537 0.512 2.347 -0.537 0.512 2.347 -0.001 -0.001 0.000 0.000
H -1.697 1.822 2.940 -1.697 1.822 2.940 0.006 -0.006 -0.008 0.000
H -2.271 2.395 0.654 -2.271 2.395 0.654 -0.006 0.008 0.002 0.000
H -0.195 1.602 -0.793 -0.195 1.602 -0.793 -0.011 -0.005 0.002 0.000
H -1.593 0.300 -2.379 -1.593 0.300 -2.379 0.005 -0.007 -0.016 0.000
H -0.943 -1.151 0.380 -0.943 -1.151 0.380 0.002 0.002 -0.003 0.000
H 1.614 0.060 -0.826 1.614 0.060 -0.826 0.003 0.007 -0.001 0.000

Sum of the work: 0.932 eV. Energy above the relaxed shape: 0.784 eV

C#Cc1ccc(-c2ccc(C)cc2)[nH]1:

25
positions, relaxed positions, forces, work
C 0.101 -5.565 -0.582 -0.079 -5.659 -0.687 2.237 -0.981 0.522 -0.183
C -0.388 -4.605 -0.249 -0.295 -4.581 -0.186 -3.992 9.554 4.894 0.083
C -0.721 -3.391 0.460 -0.542 -3.315 0.393 2.697 1.074 -1.262 0.324
C -1.109 -3.052 1.737 -1.237 -2.959 1.533 0.858 6.316 -4.705 0.719
C -1.267 -1.556 1.685 -1.184 -1.551 1.637 2.819 -4.398 -3.084 0.180
C -0.526 -1.103 0.546 -0.454 -1.073 0.564 -3.127 -3.782 4.437 -0.129
C -0.110 0.157 0.384 -0.088 0.290 0.190 5.273 4.277 -7.015 1.023
C 1.024 0.534 -0.698 1.049 0.557 -0.575 0.016 -1.948 5.336 0.306
C 1.525 1.876 -0.677 1.377 1.859 -0.933 2.840 -2.886 -6.364 0.629
C 0.713 2.917 -0.541 0.591 2.936 -0.530 -6.123 1.859 3.170 0.409
C 0.825 4.355 -0.985 0.960 4.345 -0.893 16.722 -7.988 2.582 1.287
C -0.583 2.553 0.251 -0.541 2.667 0.242 2.882 3.701 -1.402 0.278
C -0.852 1.266 0.579 -0.879 1.369 0.593 -3.631 1.373 3.438 0.144
N -0.219 -2.197 -0.101 -0.066 -2.157 -0.174 3.710 -1.801 -6.442 0.483
H 0.194 -6.350 -1.035 0.103 -6.611 -1.120 1.575 -8.182 -4.404 1.183
H -1.651 -3.672 2.213 -1.713 -3.649 2.205 -3.487 -4.114 4.147 0.044
H -1.507 -0.963 2.431 -1.600 -0.949 2.426 -1.298 2.551 3.432 0.070
H 1.790 -0.294 -0.816 1.703 -0.253 -0.876 -0.979 1.078 -0.397 0.077
H 2.398 1.962 -1.635 2.263 2.040 -1.529 -1.915 0.102 3.206 0.303
H 0.104 4.858 -1.036 0.072 4.955 -1.052 -10.537 7.310 -0.914 0.530
H 1.623 4.308 -1.855 1.561 4.372 -1.801 -2.072 0.755 1.353 0.125
H 1.745 4.877 0.048 1.542 4.812 -0.097 -2.810 -1.002 -2.851 0.524
H -1.194 3.470 0.646 -1.174 3.486 0.557 0.886 -2.123 -0.980 0.035
H -1.774 1.172 1.229 -1.776 1.183 1.169 0.892 -0.143 -0.822 0.023
H 0.541 -2.123 -1.103 0.410 -2.117 -1.057 -3.435 -0.602 4.127 0.318

Sum of the work: 8.786 eV. Energy above the relaxed shape: 9.575 eV

NC/C=C/C=C\c1ccc(N)cc1:

27
positions, relaxed positions, forces, work
N -3.547 -0.660 -1.407 -3.519 -0.630 -1.400 1.255 2.705 0.301 0.059
C -3.160 -1.976 -1.751 -3.136 -1.986 -1.756 4.399 1.408 -3.224 0.054
C -1.757 -2.488 -1.351 -1.778 -2.463 -1.323 -1.351 3.040 0.706 0.062
C -0.892 -1.715 -0.666 -0.878 -1.737 -0.648 0.977 -0.668 0.241 0.016
C 0.443 -2.265 -0.272 0.410 -2.263 -0.228 -2.231 4.155 0.312 0.048
C 1.394 -1.557 0.339 1.413 -1.571 0.347 1.778 0.565 0.552 0.015
C 1.474 -0.033 0.626 1.479 -0.124 0.587 -0.720 -5.366 -1.586 0.273
C 2.121 0.365 1.741 2.106 0.355 1.742 0.541 -0.690 1.566 0.000
C 2.196 1.684 1.995 2.193 1.711 2.012 0.436 3.041 1.883 0.056
C 1.612 2.623 1.169 1.667 2.647 1.118 -0.466 0.265 -2.986 0.067
N 1.797 3.990 1.371 1.809 4.015 1.353 1.116 -1.244 -0.033 -0.009
C 1.048 2.186 -0.093 1.070 2.183 -0.055 -0.041 -0.463 1.958 0.037
C 0.932 0.799 -0.304 0.981 0.823 -0.314 1.090 3.641 1.366 0.064
H -3.506 -0.496 -0.400 -3.503 -0.513 -0.395 -0.246 -0.415 -0.175 0.003
H -2.818 0.041 -1.735 -2.856 0.033 -1.778 -1.262 -1.258 0.178 0.025
H -3.199 -2.075 -2.881 -3.211 -2.082 -2.842 -0.084 0.150 1.106 0.022
H -3.802 -2.628 -1.404 -3.892 -2.665 -1.354 -3.536 -3.210 1.796 0.263
H -1.555 -3.472 -1.632 -1.528 -3.484 -1.599 0.600 -1.452 -0.387 0.010
H -1.122 -0.687 -0.318 -1.119 -0.719 -0.369 -0.046 -0.860 -0.477 0.026
H 0.522 -3.261 -0.373 0.550 -3.330 -0.358 0.608 -3.343 -0.476 0.120
H 2.291 -2.179 0.598 2.272 -2.136 0.689 -0.687 0.944 0.076 0.030
H 2.508 -0.328 2.487 2.523 -0.352 2.447 -0.021 -0.059 -0.486 0.010
H 2.667 2.150 2.892 2.680 2.052 2.917 -0.202 -0.944 -0.583 0.038
H 1.908 4.296 2.287 1.918 4.261 2.323 0.548 0.043 1.878 0.036
H 1.173 4.606 0.978 1.110 4.586 0.909 -1.680 1.066 -1.557 0.096
H 0.612 2.884 -0.795 0.693 2.895 -0.778 0.199 0.114 0.032 0.009
H 0.569 0.510 -1.213 0.547 0.493 -1.247 -0.974 -1.167 -1.979 0.054

Sum of the work: 1.486 eV. Energy above the relaxed shape: 1.452 eV